# Conformers (calculated, gas phase, atoms numbered as in the SMILES, hydrogens last, from a machine-learned potential, ±0.4 kJ/mol)

## NS(=O)(=O)[C@@H]1C[C@@H](Cn2cncn2)NS1

{"conformer": "1", "shape": "H16-N1-S2-O3 144°; N1-S2-C5-C6 165°; C6-C7-C8-N9 48°; C7-C8-N9-C10 -116°; hydrogen bond N14-H···N13 2.22 Å", "relative_energy_kj_per_mol": 0.00}
{"conformer": "2", "shape": "H16-N1-S2-O3 141°; N1-S2-C5-C6 165°; C6-C7-C8-N9 67°; C7-C8-N9-C10 101°", "relative_energy_kj_per_mol": 4.99}
{"conformer": "3", "shape": "H16-N1-S2-O3 -17°; N1-S2-C5-C6 55°; C6-C7-C8-N9 68°; C7-C8-N9-C10 100°", "relative_energy_kj_per_mol": 8.15}
{"conformer": "4", "shape": "H16-N1-S2-O3 49°; N1-S2-C5-C6 163°; C6-C7-C8-N9 68°; C7-C8-N9-C10 102°", "relative_energy_kj_per_mol": 8.33}
{"conformer": "5", "shape": "H16-N1-S2-O3 -20°; N1-S2-C5-C6 54°; C6-C7-C8-N9 -61°; C7-C8-N9-C10 -93°", "relative_energy_kj_per_mol": 12.43}

## NS(=O)(=O)[C@@H]1C[C@H](Cn2cncn2)NS1

{"conformer": "1", "shape": "H16-N1-S2-O3 -137°; N1-S2-C5-C6 64°; C6-C7-C8-N9 -63°; C7-C8-N9-C10 92°; hydrogen bond N14-H···N13 2.28 Å", "relative_energy_kj_per_mol": 0.00}
{"conformer": "2", "shape": "H16-N1-S2-O3 18°; N1-S2-C5-C6 175°; C6-C7-C8-N9 -54°; C7-C8-N9-C10 115°; hydrogen bond N14-H···N13 2.19 Å", "relative_energy_kj_per_mol": 2.90}
{"conformer": "3", "shape": "H16-N1-S2-O3 18°; N1-S2-C5-C6 177°; C6-C7-C8-N9 -62°; C7-C8-N9-C10 -94°", "relative_energy_kj_per_mol": 3.03}
{"conformer": "4", "shape": "H16-N1-S2-O3 -144°; N1-S2-C5-C6 -54°; C6-C7-C8-N9 -62°; C7-C8-N9-C10 -99°; hydrogen bond N14-H···O4 2.20 Å", "relative_energy_kj_per_mol": 4.28}
{"conformer": "5", "shape": "H16-N1-S2-O3 -128°; N1-S2-C5-C6 -59°; C6-C7-C8-N9 -57°; C7-C8-N9-C10 102°; hydrogen bond N14-H···N13 2.25 Å", "relative_energy_kj_per_mol": 6.88}

## COC(Cc1ccco1)(OC)OC(F)(F)F

{"conformer": "1", "shape": "C1-O2-C3-C4 177°; O2-C3-C4-C5 -180°; C3-C4-C5-C6 95°; O2-C3-O10-C11 -61°; O2-C3-O12-C13 -125°", "relative_energy_kj_per_mol": 0.00}
{"conformer": "2", "shape": "C1-O2-C3-C4 -180°; O2-C3-C4-C5 -70°; C3-C4-C5-C6 90°; O2-C3-O10-C11 -65°; O2-C3-O12-C13 -161°", "relative_energy_kj_per_mol": 2.72}
{"conformer": "3", "shape": "C1-O2-C3-C4 -148°; O2-C3-C4-C5 69°; C3-C4-C5-C6 -79°; O2-C3-O10-C11 -180°; O2-C3-O12-C13 -53°", "relative_energy_kj_per_mol": 2.74}
{"conformer": "4", "shape": "C1-O2-C3-C4 -57°; O2-C3-C4-C5 -164°; C3-C4-C5-C6 -81°; O2-C3-O10-C11 58°; O2-C3-O12-C13 39°", "relative_energy_kj_per_mol": 2.77}
{"conformer": "5", "shape": "C1-O2-C3-C4 -60°; O2-C3-C4-C5 -168°; C3-C4-C5-C6 91°; O2-C3-O10-C11 58°; O2-C3-O12-C13 41°", "relative_energy_kj_per_mol": 3.79}

## CC(=O)C/C=C/C=C/C=C\CCl

{"conformer": "1", "shape": "C1-C2-C4-C5 84°; C2-C4-C5-C6 -115°; C5-C6-C7-C8 179°; C7-C8-C9-C10 178°; C9-C10-C11-Cl12 114°", "relative_energy_kj_per_mol": 0.00}
{"conformer": "2", "shape": "C1-C2-C4-C5 84°; C2-C4-C5-C6 -114°; C5-C6-C7-C8 180°; C7-C8-C9-C10 -180°; C9-C10-C11-Cl12 -108°", "relative_energy_kj_per_mol": 0.11}
{"conformer": "3", "shape": "C1-C2-C4-C5 165°; C2-C4-C5-C6 -129°; C5-C6-C7-C8 -180°; C7-C8-C9-C10 179°; C9-C10-C11-Cl12 111°", "relative_energy_kj_per_mol": 0.27}
{"conformer": "4", "shape": "C1-C2-C4-C5 -66°; C2-C4-C5-C6 -106°; C5-C6-C7-C8 179°; C7-C8-C9-C10 178°; C9-C10-C11-Cl12 115°", "relative_energy_kj_per_mol": 3.15}
{"conformer": "5", "shape": "C1-C2-C4-C5 81°; C2-C4-C5-C6 18°; C5-C6-C7-C8 -180°; C7-C8-C9-C10 -180°; C9-C10-C11-Cl12 -115°", "relative_energy_kj_per_mol": 3.94}

## CC(=O)C/C=C/C=C\C=C\CCl

{"conformer": "1", "shape": "C1-C2-C4-C5 84°; C2-C4-C5-C6 -115°; C5-C6-C7-C8 179°; C7-C8-C9-C10 -179°; C9-C10-C11-Cl12 117°", "relative_energy_kj_per_mol": 0.00}
{"conformer": "2", "shape": "C1-C2-C4-C5 -168°; C2-C4-C5-C6 128°; C5-C6-C7-C8 179°; C7-C8-C9-C10 -179°; C9-C10-C11-Cl12 118°", "relative_energy_kj_per_mol": 0.26}
{"conformer": "3", "shape": "C1-C2-C4-C5 166°; C2-C4-C5-C6 -129°; C5-C6-C7-C8 -180°; C7-C8-C9-C10 180°; C9-C10-C11-Cl12 115°", "relative_energy_kj_per_mol": 0.38}
{"conformer": "4", "shape": "C1-C2-C4-C5 70°; C2-C4-C5-C6 106°; C5-C6-C7-C8 -180°; C7-C8-C9-C10 -179°; C9-C10-C11-Cl12 116°", "relative_energy_kj_per_mol": 2.51}
{"conformer": "5", "shape": "C1-C2-C4-C5 82°; C2-C4-C5-C6 20°; C5-C6-C7-C8 -180°; C7-C8-C9-C10 179°; C9-C10-C11-Cl12 -118°", "relative_energy_kj_per_mol": 2.91}

## COC[C@@H](CN)C(=O)O

{"conformer": "1", "shape": "C1-O2-C3-C4 -172°; O2-C3-C4-C5 -59°; C3-C4-C5-N6 76°; C4-C5-N6-H18 174°; C3-C4-C7-O8 69°; hydrogen bond N6-H···O2 2.18 Å; hydrogen bond O9-H···N6 1.73 Å", "relative_energy_kj_per_mol": 0.00}
{"conformer": "2", "shape": "C1-O2-C3-C4 175°; O2-C3-C4-C5 49°; C3-C4-C5-N6 57°; C4-C5-N6-H18 -78°; C3-C4-C7-O8 93°; hydrogen bond O9-H···N6 1.80 Å", "relative_energy_kj_per_mol": 2.64}
{"conformer": "3", "shape": "C1-O2-C3-C4 -169°; O2-C3-C4-C5 -53°; C3-C4-C5-N6 -173°; C4-C5-N6-H18 -168°; C3-C4-C7-O8 23°; hydrogen bond O9-H···N6 1.77 Å", "relative_energy_kj_per_mol": 3.62}
{"conformer": "4", "shape": "C1-O2-C3-C4 -176°; O2-C3-C4-C5 -65°; C3-C4-C5-N6 -170°; C4-C5-N6-H18 -75°; C3-C4-C7-O8 -126°", "relative_energy_kj_per_mol": 7.33}
{"conformer": "5", "shape": "C1-O2-C3-C4 -76°; O2-C3-C4-C5 -44°; C3-C4-C5-N6 -172°; C4-C5-N6-H18 -169°; C3-C4-C7-O8 25°; hydrogen bond O9-H···N6 1.76 Å", "relative_energy_kj_per_mol": 7.90}